**Conformers of FC(F)(F)O/C=C/C=C\c1ccc(Cl)cc1, calculated (isolated molecules, atoms numbered as in the SMILES, hydrogens last, machine-learned potential, ±0.1 kcal/mol)**

conformer: shape, ΔE (kcal/mol)
1: F1-C2-O5-C6 -60°; C2-O5-C6-C7 -175°; C6-C7-C8-C9 176°; C8-C9-C10-C11 141°, 0.00
2: F1-C2-O5-C6 179°; C2-O5-C6-C7 170°; C6-C7-C8-C9 -175°; C8-C9-C10-C11 -140°, 0.03
3: F1-C2-O5-C6 -63°; C2-O5-C6-C7 3°; C6-C7-C8-C9 174°; C8-C9-C10-C11 141°, 1.00
4: F1-C2-O5-C6 -61°; C2-O5-C6-C7 -169°; C6-C7-C8-C9 -37°; C8-C9-C10-C11 -49°, 3.43